Conformers (calculated, gas phase, atoms numbered as in the SMILES, hydrogens last, ±0.004 eV)

**CCC[C@](N)(O)Oc1ccccc1**

| conformer | shape | energy above the lowest (eV) |
| --- | --- | --- |
| 1 | C1-C2-C3-C4 179°; C2-C3-C4-N5 -62°; C3-C4-N5-H21 62°; C3-C4-O6-H23 168°; C3-C4-O7-C8 169° | 0.000 |
| 2 | C1-C2-C3-C4 179°; C2-C3-C4-N5 -179°; C3-C4-N5-H21 -175°; C3-C4-O6-H23 -74°; C3-C4-O7-C8 -48° | 0.015 |
| 3 | C1-C2-C3-C4 -179°; C2-C3-C4-N5 65°; C3-C4-N5-H21 170°; C3-C4-O6-H23 87°; C3-C4-O7-C8 55° | 0.029 |
| 4 | C1-C2-C3-C4 -179°; C2-C3-C4-N5 -58°; C3-C4-N5-H21 -56°; C3-C4-O6-H23 -61°; C3-C4-O7-C8 -164° | 0.036 |

**O=[N+]([O-])C[C@H](O)[C@H](O)Br**

| conformer | shape | energy above the lowest (eV) |
| --- | --- | --- |
| 1 | O1-N2-C4-C5 -153°; N2-C4-C5-O6 -73°; C4-C5-O6-H13 63°; C4-C5-C7-O8 175°; C5-C7-O8-H15 -43°; hydrogen bond O6-H···O3 2.10 Å; hydrogen bond O8-H···O6 2.13 Å | 0.000 |
| 2 | O1-N2-C4-C5 -97°; N2-C4-C5-O6 -172°; C4-C5-O6-H13 -69°; C4-C5-C7-O8 -175°; C5-C7-O8-H15 -43° | 0.055 |
| 3 | O1-N2-C4-C5 -119°; N2-C4-C5-O6 55°; C4-C5-O6-H13 -179°; C4-C5-C7-O8 -59°; C5-C7-O8-H15 169° | 0.065 |
| 4 | O1-N2-C4-C5 152°; N2-C4-C5-O6 70°; C4-C5-O6-H13 -57°; C4-C5-C7-O8 -46°; C5-C7-O8-H15 -179°; hydrogen bond O6-H···O3 2.08 Å | 0.095 |
| 5 | O1-N2-C4-C5 61°; N2-C4-C5-O6 -174°; C4-C5-O6-H13 -170°; C4-C5-C7-O8 179°; C5-C7-O8-H15 -179° | 0.133 |

15
O=[N+]([O-])C[C@H](O)[C@H](O)Br conformer 1, 0.000 eV
O -2.499 0.199 -2.099
N -1.487 -0.287 -1.635
O -0.787 -1.124 -2.197
C -1.086 0.144 -0.258
C 0.412 0.030 -0.070
O 0.848 -1.302 0.050
C 0.906 0.757 1.172
O 2.240 0.534 1.371
Br -0.156 0.203 2.759
H -1.613 -0.515 0.427
H -1.453 1.160 -0.144
H 0.916 0.520 -0.913
H 0.633 -1.739 -0.781
H 0.732 1.826 1.110
H 2.394 -0.406 1.207

15
O=[N+]([O-])C[C@H](O)[C@H](O)Br conformer 2, 0.055 eV
O -2.303 -1.208 0.384
N -1.494 -1.321 -0.524
O -1.766 -1.416 -1.711
C -0.047 -1.281 -0.166
C 0.483 0.128 -0.400
O 1.883 0.157 -0.253
C -0.161 1.207 0.464
O 0.283 2.454 0.121
Br 0.269 0.805 2.373
H 0.464 -1.968 -0.832
H 0.037 -1.579 0.874
H 0.282 0.407 -1.436
H 2.078 0.020 0.684
H -1.245 1.195 0.436
H 1.237 2.400 -0.013

15
O=[N+]([O-])C[C@H](O)[C@H](O)Br conformer 3, 0.065 eV
O 2.616 1.528 -0.229
N 1.524 1.123 -0.578
O 1.252 0.684 -1.689
C 0.410 1.179 0.416
C -0.132 -0.205 0.727
O 0.961 -0.985 1.131
C -0.879 -0.830 -0.442
O -1.923 -0.003 -0.780
Br -1.548 -2.603 0.176
H 0.831 1.621 1.311
H -0.363 1.806 -0.017
H -0.862 -0.069 1.533
H 0.640 -1.872 1.323
H -0.225 -1.082 -1.269
H -2.302 -0.293 -1.612

15
O=[N+]([O-])C[C@H](O)[C@H](O)Br conformer 4, 0.095 eV
O 0.794 1.042 -2.536
N 0.686 1.061 -1.327
O 1.599 1.316 -0.544
C -0.666 0.783 -0.748
C -0.602 0.171 0.646
O -0.167 1.078 1.619
C 0.225 -1.111 0.657
O -0.169 -1.881 -0.425
Br -0.068 -2.058 2.351
H -1.161 1.750 -0.694
H -1.166 0.139 -1.462
H -1.628 -0.097 0.900
H 0.694 1.403 1.331
H 1.292 -0.897 0.661
H 0.337 -2.698 -0.429